# Reaction energies (computed, isolated molecules, 298.15 K, ±0.8 kcal/mol)

reaction: type | heat of reaction (kcal/mol)
C=C(C)C1CCOC1=O + methane, C = propene, C=CC + CC1CCOC1=O: exchange of groups with methane | 4.5
C=C(C)C1COC(=O)C1CC + 1,3-butadiene, C=CC=C = CCC1C(=O)OCC1C1(C)CC=CCC1: Diels-Alder reaction with 1,3-butadiene | -37.0
C=C(C)C1COC(=O)C1F + 1,3-butadiene, C=CC=C = CC1(C2COC(=O)C2F)CC=CCC1: Diels-Alder reaction with 1,3-butadiene | -38.3
C=C(C)C1COC(=O)C1c1ccc([N+](=O)[O-])cc1 + hydrogen bromide, Br = CC(C)(Br)C1COC(=O)C1c1ccc([N+](=O)[O-])cc1: addition of hydrogen bromide to the C=C bond | -19.0
C=CC1C(=O)OCC1c1cccs1 + chlorine, ClCl = C=CC1C(=O)OCC1c1sccc1Cl + hydrogen chloride, Cl: chlorination of the aromatic ring | -28.5
C=CC1CCOC1=O + chlorine, ClCl = C=CC1(Cl)CCOC1=O + hydrogen chloride, Cl: chlorination of a saturated carbon | -27.8